## Calculated effects of one substituent (isolated molecules, 298.15 K, from a machine-learned potential, ±1.8 kJ/mol)

### Bond dissociation enthalpy

substituent     molecule              product                        bond dissociation enthalpy (kJ/mol)
H               CSSCC(C)=O            CS[S] + [CH2]C(C)=O            220.3
fluoromethyl    CC(=O)CSSCCF          [CH2]C(C)=O + FCCS[S]          221.4
chloromethyl    CC(=O)CSSCCCl         [CH2]C(C)=O + [S]SCCCl         223.1
difluoromethyl  CC(=O)CSSCC(F)F       [CH2]C(C)=O + FC(F)CS[S]       224.1
phenyl          CC(=O)CSSCc1ccccc1    [CH2]C(C)=O + [S]SCc1ccccc1    229.1
methylsulfonyl  CC(=O)CSSCS(C)(=O)=O  [CH2]C(C)=O + CS(=O)(=O)CS[S]  237.5

substituent     molecule                        product                                bond dissociation enthalpy (kJ/mol)
mercapto        S=C(S)CCl                       S=[C]S + [CH2]Cl                       319.6
phenyl          S=C(CCl)c1ccccc1                S=[C]c1ccccc1 + [CH2]Cl                330.3
4-chlorophenyl  S=C(CCl)c1ccc(Cl)cc1            S=[C]c1ccc(Cl)cc1 + [CH2]Cl            330.7
4-nitrophenyl   O=[N+]([O-])c1ccc(C(=S)CCl)cc1  O=[N+]([O-])c1ccc([C]=S)cc1 + [CH2]Cl  331.9
H               S=CCCl                          [CH]=S + [CH2]Cl                       340.8
difluoromethyl  FC(F)C(=S)CCl                   FC(F)[C]=S + [CH2]Cl                   340.8
methoxy         COC(=S)CCl                      CO[C]=S + [CH2]Cl                      355.0
hydroxy         OC(=S)CCl                       O[C]=S + [CH2]Cl                       359.2

### Proton affinity

substituent      molecule            product                  proton affinity (kJ/mol)
H                CSC(C)CN            CSC(C)C[NH3+]            934.4
ethyl            CCCC(CN)SC          CCCC(C[NH3+])SC          940.9
mercapto         CSC(CN)CS           CSC(C[NH3+])CS           942.3
methoxycarbonyl  COC(=O)CC(CN)SC     COC(=O)CC(C[NH3+])SC     960.0
methylsulfonyl   CSC(CN)CS(C)(=O)=O  CSC(C[NH3+])CS(C)(=O)=O  965.8
carboxy          CSC(CN)CC(=O)O      CSC(C[NH3+])CC(=O)O      966.7